Effects of one substituent, computed (isolated molecules, 298.15 K, ±2 kJ/mol)

**Bond dissociation enthalpy**

substituent	molecule	product	bond dissociation enthalpy (kJ/mol)
ethyl	CCCOCCC	CC[CH]OCCC + [H]	399
vinyl	C=CCOCCC	C=CCO[CH]CC + [H]	399
H	CCCOC	CC[CH]OC + [H]	399
tert-butyl	CCCOCC(C)(C)C	CC[CH]OCC(C)(C)C + [H]	399
acetyl	CCCOCC(C)=O	CC[CH]OCC(C)=O + [H]	401
mercapto	CCCOCS	CC[CH]OCS + [H]	401
ethynyl	C#CCOCCC	C#CCO[CH]CC + [H]	401
trifluoromethyl	CCCOCC(F)(F)F	CC[CH]OCC(F)(F)F + [H]	403
carboxy	CCCOCC(=O)O	CC[CH]OCC(=O)O + [H]	405
cyano	CCCOCC#N	CC[CH]OCC#N + [H]	405
nitro	CCCOC[N+](=O)[O-]	CC[CH]OC[N+](=O)[O-] + [H]	407
fluoro	CCCOCF	CC[CH]OCF + [H]	407

substituent	molecule	product	bond dissociation enthalpy (kJ/mol)
dimethylamino	COC(=O)COc1cccc(N(C)C)c1	COC(=O)COc1[c]c(N(C)C)ccc1 + [H]	464
methylthio	COC(=O)COc1cccc(SC)c1	COC(=O)COc1[c]c(SC)ccc1 + [H]	467
acetamido	COC(=O)COc1cccc(NC(C)=O)c1	COC(=O)COc1[c]c(NC(C)=O)ccc1 + [H]	467
cyclopropyl	COC(=O)COc1cccc(C2CC2)c1	COC(=O)COc1[c]c(C2CC2)ccc1 + [H]	468
ethyl	CCc1cccc(OCC(=O)OC)c1	CCc1[c]c(OCC(=O)OC)ccc1 + [H]	469
acetyl	COC(=O)COc1cccc(C(C)=O)c1	COC(=O)COc1[c]c(C(C)=O)ccc1 + [H]	470
mercapto	COC(=O)COc1cccc(S)c1	COC(=O)COc1[c]c(S)ccc1 + [H]	471
hydroxymethyl	COC(=O)COc1cccc(CO)c1	COC(=O)COc1[c]c(CO)ccc1 + [H]	473
amino	COC(=O)COc1cccc(N)c1	COC(=O)COc1[c]c(N)ccc1 + [H]	475
chloro	COC(=O)COc1cccc(Cl)c1	COC(=O)COc1[c]c(Cl)ccc1 + [H]	477
cyano	COC(=O)COc1cccc(C#N)c1	COC(=O)COc1[c]c(C#N)ccc1 + [H]	478
formyl	COC(=O)COc1cccc(C=O)c1	COC(=O)COc1[c]c(C=O)ccc1 + [H]	478

**Proton affinity**

substituent	molecule	product	proton affinity (kJ/mol)
ethynyl	C#CCC(O)[Si](C)(C)C	C#CCC([OH2+])[Si](C)(C)C	830
mercapto	C[Si](C)(C)C(O)CS	C[Si](C)(C)C([OH2+])CS	834
vinyl	C=CCC(O)[Si](C)(C)C	C=CCC([OH2+])[Si](C)(C)C	841
tert-butyl	CC(C)(C)CC(O)[Si](C)(C)C	CC(C)(C)CC([OH2+])[Si](C)(C)C	844
phenyl	C[Si](C)(C)C(O)Cc1ccccc1	C[Si](C)(C)C([OH2+])Cc1ccccc1	848
methoxy	COCC(O)[Si](C)(C)C	COCC([OH2+])[Si](C)(C)C	849
isopropenyl	C=C(C)CC(O)[Si](C)(C)C	C=C(C)CC([OH2+])[Si](C)(C)C	849
4-methylphenyl	Cc1ccc(CC(O)[Si](C)(C)C)cc1	Cc1ccc(CC([OH2+])[Si](C)(C)C)cc1	854
4-methoxyphenyl	COc1ccc(CC(O)[Si](C)(C)C)cc1	COc1ccc(CC([OH2+])[Si](C)(C)C)cc1	856
4-aminophenyl	C[Si](C)(C)C(O)Cc1ccc(N)cc1	C[Si](C)(C)C([OH2+])Cc1ccc(N)cc1	864
benzyl	C[Si](C)(C)C(O)CCc1ccccc1	C[Si](C)(C)C([OH2+])CCc1ccccc1	870
hydroxymethyl	C[Si](C)(C)C(O)CCO	C[Si](C)(C)C([OH2+])CCO	884